Enthalpies of isomers (computed, gas phase, 298.15 K)

**C13H20F2N2O (±0.012 eV)**

isomer                                   enthalpy above the lowest of these (eV)
CC(C)C[C@@H](C)O/C(=C\F)c1c[nH]c(CN)c1F  0.000
CC(C)C[C@@H](C)O/C(=C/F)c1c[nH]c(CN)c1F  0.072

**C13H21N3OS (±0.03 eV)**

isomer                                           enthalpy above the lowest of these (eV)
CC(=O)Nc1nsc(C)c1N(C)C1(C)CCCC1                  0.000
CSc1cnc2c(n1)C[C@@H](N(C)C)CC[C@@H]2CO           0.701
CC(=O)n1cc([C@@H](C)[C@@H]2CCC[C@@H](S)CC2)nn1   0.741
CCc1n[nH]c2c1[C@@H](CCC[C@H]1NCCS1)CO2           1.496
C#C[C@@](O)(C(C)C)[C@@H](C)n1cc([C@H](C)CS)nn1   2.577
C#C[C@@H]1S[C@@](/C=N/O)(NNC=C)C[C@@H]1C(C)(C)C  4.878

**C8H16N2O2 (±0.01 eV)**

isomer                             enthalpy above the lowest of these (eV)
CN(C)[C@@H]1C[C@@H](N(C)C)C(=O)O1  0.000
CN(C)[C@@H]1C[C@H](N(C)C)C(=O)O1   0.008

**C11H14N4O2 (±0.012 eV)**

isomer                         enthalpy above the lowest of these (eV)
O=C(NC1CCCC1)c1cc(/C=N/O)ncn1  0.000
O=C(NC1CCCC1)c1cc(/C=N\O)ncn1  0.079

**C6H13N (±0.007 eV)**

isomer                 enthalpy above the lowest of these (eV)
C[C@@H]1CC[C@@H](N)C1  0.000
C[C@@H]1CC[C@H](N)C1   0.017

**C10H7BrN2O (±0.03 eV)**

isomer                              enthalpy above the lowest of these (eV)
NC(=O)c1ccc2ccc(Br)cc2n1            0.000
NC(=O)c1ccc2ccc(Br)nc2c1            0.127
CC(=O)c1cccc2cnc(Br)nc12            0.966
Brc1nccc(Oc2ccccc2)n1               1.352
N#Cc1ccc([C@@H]2C(=O)N[C@H]2Br)cc1  1.426
N#Cc1ccc([C@@H]2NC(=O)[C@H]2Br)cc1  1.524
N#Cc1ccc(CC(=O)/N=C\Br)cc1          1.571
N#Cc1ccc([C@@](O)(C#N)CBr)cc1       1.628
N#Cc1ccc(C[C@@](O)(Br)C#N)cc1       1.635
CC(=O)c1cccc2c(Br)cnnc12            2.019

**C9H12N2O2 (±0.02 eV)**

isomer                       enthalpy above the lowest of these (eV)
Cc1ccc(N[C@@H](N)C(=O)O)cc1  0.000
CN[C@@H](C(=O)O)c1ccc(N)cc1  0.199
NCN[C@@H](C(=O)O)c1ccccc1    0.365

**C10H17OP (±0.01 eV)**

isomer                         enthalpy above the lowest of these (eV)
CP(C)[C@H]1C=C[C@@H](CCO)C=C1  0.000
CP(C)[C@H]1C=C[C@H](CCO)C=C1   0.017